Computed conformers (gas phase, atoms numbered as in the SMILES, hydrogens last, ±0.004 eV)

**CC(=O)[C@H]1C[C@H]1/C=C/[SiH3]**

conformer: shape | ΔE (eV)
1: C1-C2-C4-C5 166°; C5-C6-C7-C8 -149° | 0.000
2: C1-C2-C4-C5 178°; C5-C6-C7-C8 -1° | 0.084

**CCC1CCN(CC)CC1**

1: C1-C2-C3-C4 175°; C5-N6-C7-C8 169°; C2 on C3 equatorial; C7 on N6 equatorial | 0.000
2: C1-C2-C3-C4 -62°; C5-N6-C7-C8 170°; C2 on C3 equatorial; C7 on N6 equatorial | 0.042
3: C1-C2-C3-C4 -173°; C5-N6-C7-C8 170°; C2 on C3 axial; C7 on N6 equatorial | 0.084
4: C1-C2-C3-C4 -62°; C5-N6-C7-C8 -64°; C2 on C3 equatorial; C7 on N6 equatorial | 0.090
5: C1-C2-C3-C4 -173°; C5-N6-C7-C8 -64°; C2 on C3 axial; C7 on N6 equatorial | 0.133